Computed conformers (isolated molecules, atoms numbered as in the SMILES, hydrogens last, ±0.1 kcal/mol)

C=CO[C@H]([SiH3])/C=C\c1ccco1:

| conformer | shape | relative energy (kcal/mol) |
| --- | --- | --- |
| 1 | C1-C2-O3-C4 -1°; C2-O3-C4-Si5 -166°; O3-C4-C6-C7 -159°; C6-C7-C8-C9 178° | 0.00 |
| 2 | C1-C2-O3-C4 0°; C2-O3-C4-Si5 -165°; O3-C4-C6-C7 -149°; C6-C7-C8-C9 -18° | 0.89 |
| 3 | C1-C2-O3-C4 1°; C2-O3-C4-Si5 -85°; O3-C4-C6-C7 -154°; C6-C7-C8-C9 176° | 1.51 |
| 4 | C1-C2-O3-C4 -178°; C2-O3-C4-Si5 -169°; O3-C4-C6-C7 -154°; C6-C7-C8-C9 176° | 1.82 |
| 5 | C1-C2-O3-C4 1°; C2-O3-C4-Si5 -86°; O3-C4-C6-C7 -147°; C6-C7-C8-C9 -19° | 2.54 |

CN(C)C=C=Cc1cccs1:

| conformer | shape | relative energy (kcal/mol) |
| --- | --- | --- |
| 1 | C1-N2-C4-C5 -9°; C5-C6-C7-C8 180° | 0.00 |
| 2 | C1-N2-C4-C5 -140°; C5-C6-C7-C8 -179° | 0.02 |
| 3 | C1-N2-C4-C5 140°; C5-C6-C7-C8 0° | 1.02 |

CSCC(=O)CO:

| conformer | shape | relative energy (kcal/mol) |
| --- | --- | --- |
| 1 | C1-S2-C3-C4 -69°; S2-C3-C4-O5 92°; C3-C4-C6-O7 174°; C4-C6-O7-H15 5°; hydrogen bond O7-H···O5 2.04 Å | 0.00 |
| 2 | C1-S2-C3-C4 65°; S2-C3-C4-O5 -105°; C3-C4-C6-O7 2°; C4-C6-O7-H15 -67° | 1.36 |